**Calculated geometry (isolated molecules, Å, at the energy minimum)**

33
C12H17N3O
H -2.1432 -1.9580 -0.1279
H 0.7935 -3.0696 1.7733
C -2.0884 -1.7097 0.9327
H -0.0919 2.2867 -0.1941
C 1.0201 1.9728 -1.9506
H 2.2755 -1.2316 0.4094
N 1.6649 -1.2111 1.2125
C -0.6533 -1.4992 1.3708
H -1.3873 0.8065 2.3812
H 0.9736 4.2876 -3.7957
H 0.6180 -2.6822 0.0568
H -1.3342 0.4592 -1.0063
H 1.0985 0.4753 2.3667
N 0.7097 3.1413 -2.3513
C -0.3842 -0.0929 0.8743
C 0.2311 -0.7889 -1.5466
C -0.3311 0.2218 -0.6515
C 0.5358 1.5071 -0.6237
C 1.6675 1.1688 0.3661
H -2.6213 -2.4761 1.4914
H 1.0778 -2.2518 -3.0601
O 1.2775 3.3969 -3.6102
H 1.6432 1.3244 -2.5628
N -1.5259 0.6683 1.3869
H 2.5262 0.7411 -0.1565
C 0.6862 -1.5577 -2.3582
C 1.0533 0.1414 1.3268
H -3.3004 -0.2607 2.0876
C -2.6709 -0.2803 1.1999
H 2.0167 2.0653 0.8747
H -3.2795 0.0520 0.3605
C 0.6166 -2.2646 1.0611
H -0.6739 -1.3822 2.4626

Structure: C#C[C@@H]1[C@H](/C=N/O)C[C@@H]2NC[C@@H]3CCN[C@]321

40
C19H16F2N2O
C -0.1045 -2.5936 -0.9802
C 1.8953 3.5855 2.3296
H 0.0352 2.4894 2.4646
C 5.1229 2.2317 -0.8100
H -4.4631 -2.3653 -1.3362
C 4.3009 1.1734 -1.2477
H 5.3205 3.8907 0.5412
H 4.6410 0.5132 -2.0324
C 2.6038 1.8344 0.3525
H -0.3896 -3.5313 -1.4512
H 1.6270 4.2856 3.1118
H -5.1570 -0.9890 -0.4719
C 4.7076 3.0745 0.1876
F -0.9337 -0.7189 0.1732
C -1.3467 -1.8149 -0.5961
C -3.4974 -0.9735 1.5855
H -1.4538 -0.5404 -2.3112
C 3.4399 2.8911 0.7896
C 2.2181 -0.0987 -1.1408
C -3.5913 -2.0286 0.5758
H -3.1727 0.2265 -0.9172
H -1.7396 -2.9501 1.1960
C 1.3433 1.6883 0.9740
F -4.4228 -3.0313 1.0795
N -3.3507 -0.6146 -1.4523
C -2.0950 -1.2544 -1.7992
H 0.6822 0.8928 0.6601
C -4.2274 -1.5000 -0.7123
H -2.4737 -3.6036 -0.2758
C 3.0579 0.9658 -0.6876
H -2.3015 -2.0735 -2.4936
C 1.4681 -0.9705 -1.5040
C -2.2479 -2.6850 0.2693
C -3.4459 -0.0838 2.3953
H 6.0908 2.3718 -1.2699
O 0.6931 -1.9166 -1.9641
H -3.3963 0.6909 3.1202
N 3.0743 3.7578 1.7779
C 0.9895 2.5654 1.9638
H 0.4995 -2.7913 -0.0940

Structure: C#C[C@@]1(F)CNC[C@](F)(COC#Cc2cccc3ncccc23)C1

23
C9H5N9
N 4.1224 0.4557 -0.8846
H 5.2179 1.3269 -2.3615
N -5.1591 -0.1826 1.7431
N 0.4858 0.1294 -0.7227
N -0.6930 -0.9314 1.0300
C -3.9739 0.1767 1.2411
N 1.6112 -0.8487 1.1583
C -2.8260 -0.5358 1.5160
H -2.1373 -2.2294 2.6730
C 0.5212 -0.4864 0.4278
C -2.9750 -1.6202 2.3664
H 0.9616 1.3492 -3.0220
H 3.2868 1.9335 -3.7942
C 3.1095 1.4240 -2.8584
N 2.7846 -0.5154 0.7193
N -5.2407 -1.2384 2.5311
H -3.9597 1.0491 0.6027
C 1.7068 0.4516 -1.2054
N -4.1693 -1.9520 2.8544
C 2.8684 0.1432 -0.4707
N -1.6050 -0.0851 0.9410
C 1.8461 1.1115 -2.4491
C 4.2166 1.0747 -2.0355

Structure: c1cnc2nnc(/N=N/c3cnnnc3)nc2c1

21
C7H8N2O3S
C -0.8342 -0.2972 0.9718
H 2.3698 2.3241 -0.0777
H -1.8002 0.6773 -0.5329
S -2.2190 -0.4194 1.9941
O -1.8566 0.6405 -2.6243
C -1.3917 -1.4722 3.0766
H 1.0436 0.3828 -3.3407
C 0.0330 0.2095 -1.2262
N -0.8712 0.5314 -0.1539
H 1.1818 -1.0874 0.9782
O 2.1999 0.7631 -2.0536
H -1.8991 -1.8499 3.9469
C 1.3615 0.9588 -1.1782
C -0.6707 0.4567 -2.5711
C -0.1186 -1.7118 2.6635
H 0.7573 1.9349 0.4875
C 0.2131 -1.0358 1.4512
N 1.5225 1.7916 -0.1483
O 0.1075 0.4051 -3.6391
H 0.3030 -0.8547 -1.2238
H 0.5685 -2.3472 3.2000

Structure: NC(=O)[C@@H](Nc1cccs1)C(=O)O

37
C13H16N4O3S
H -3.8574 -0.5306 -0.9946
O -0.6676 3.0913 1.2812
H 0.6676 2.7847 -3.1185
C -0.3167 0.6361 -1.6838
C 1.1655 2.5993 -2.1685
H 3.2775 -0.1782 1.6590
H -1.8715 -1.3091 -2.2257
C -0.2280 -1.4420 2.7414
H -3.1029 -0.9762 0.5476
H 2.2722 0.9475 3.6352
O -1.3964 0.2554 -0.9789
H -0.8528 3.3506 2.1906
H 0.9858 -2.4734 -1.6343
C -3.1716 -1.2201 -0.5071
H -3.5453 -2.2352 -0.6240
C 2.4586 0.5143 1.5384
S 0.9144 -2.9225 1.2465
C 0.2069 1.9599 -1.1747
H -0.4896 -2.8102 -2.5377
C -0.4105 -1.9678 0.6483
N -0.9194 -1.2079 1.5928
C 0.3732 2.2326 1.3512
H 1.5292 3.5448 -1.7713
H -0.0223 -3.8782 -1.2062
N -0.8249 -2.0297 -0.6411
H 2.0168 1.9493 -2.3593
C -0.0379 -2.8433 -1.5525
H -0.4969 -0.9033 3.6381
H 2.3199 0.3125 -0.6006
H -0.6504 2.6059 -0.9967
N 0.7600 -2.3021 2.7763
C 0.8540 1.6691 0.1631
C -1.8134 -1.1084 -1.1583
C 1.9199 0.7913 0.2849
C 1.8975 1.1369 2.6385
O 0.1883 -0.0324 -2.5513
N 0.8683 1.9893 2.5519

Structure: C[C@@H](C(=O)O[C@H](C)N(C)c1ncns1)c1cccnc1O

16
C6H7NOS
H 0.8541 -1.0678 -1.2919
H 1.5632 3.1824 0.1199
C 0.7131 1.2090 0.6616
H -0.3549 3.3850 -1.6630
N 0.6178 -2.0263 -1.0541
H 1.3949 0.9094 1.4438
C -0.3400 0.4334 0.2612
H -1.8052 -1.0431 0.7911
C 0.8054 2.4348 -0.0531
C -0.1808 2.5650 -0.9878
S -1.2183 1.2045 -1.0008
H -0.3710 -1.0470 1.7834
C -0.1590 -2.0580 -0.0581
H -0.2002 -3.9193 -0.1350
O -0.5976 -3.2414 0.4246
C -0.7218 -0.9206 0.7583

Structure: N=C(O)Cc1cccs1